Conformers of COC(=O)[C@@H]1CC[C@H](C(C)C)[C@@H]([N+](=O)[O-])C1 (computed, isolated molecules, atoms numbered as in the SMILES, hydrogens last, machine-learned potential, ±0.004 eV):

{"conformer": "1", "shape": "C1-O2-C3-O4 0°; O2-C3-C5-C6 -58°; C7-C8-C9-C10 -61°; C8-C12-N13-O14 -113°; C3 on C5 axial; C9 on C8 equatorial; N13 on C12 equatorial", "delta_e_ev": 0.000}
{"conformer": "2", "shape": "C1-O2-C3-O4 -1°; O2-C3-C5-C6 169°; C7-C8-C9-C10 -60°; C8-C12-N13-O14 -117°; C3 on C5 axial; C9 on C8 equatorial; N13 on C12 equatorial", "delta_e_ev": 0.015}
{"conformer": "3", "shape": "C1-O2-C3-O4 0°; O2-C3-C5-C6 165°; C7-C8-C9-C10 60°; C8-C12-N13-O14 48°; C3 on C5 axial; C9 on C8 equatorial; N13 on C12 equatorial", "delta_e_ev": 0.123}
{"conformer": "4", "shape": "C1-O2-C3-O4 1°; O2-C3-C5-C6 -140°; C7-C8-C9-C10 167°; C8-C12-N13-O14 58°; C3 on C5 axial; C9 on C8 equatorial; N13 on C12 equatorial", "delta_e_ev": 0.159}